Conformers of CC(C)[C@]1(C(=O)CN2CCCC[C@H]2C#N)CCC[C@@H]2CNC[C@H]21, calculated (isolated molecules, atoms numbered as in the SMILES, hydrogens last, ±0.4 kJ/mol):

conformer,shape,relative energy (kJ/mol)
1,C1-C2-C4-C5 58°; C2-C4-C5-O6 -103°; C4-C5-C7-N8 -175°; C5-C7-N8-C9 68°; C2 on C4 equatorial; C5 on C4 axial; C20 on C19 equatorial; C22 on C23 equatorial; C7 on N8 equatorial; C14 on C13 equatorial,0.0
2,C1-C2-C4-C5 -169°; C2-C4-C5-O6 111°; C4-C5-C7-N8 175°; C5-C7-N8-C9 -72°; C2 on C4 equatorial; C5 on C4 axial; C20 on C19 equatorial; C22 on C23 equatorial; C7 on N8 equatorial; C14 on C13 equatorial,9.3
3,C1-C2-C4-C5 69°; C2-C4-C5-O6 -130°; C4-C5-C7-N8 -100°; C5-C7-N8-C9 -76°; C2 on C4 equatorial; C5 on C4 axial; C20 on C19 equatorial; C22 on C23 equatorial; C7 on N8 equatorial; C14 on C13 equatorial,11.1
4,C1-C2-C4-C5 -36°; C2-C4-C5-O6 99°; C4-C5-C7-N8 180°; C5-C7-N8-C9 -75°; C2 on C4 equatorial; C5 on C4 axial; C20 on C19 equatorial; C22 on C23 equatorial; C7 on N8 equatorial; C14 on C13 equatorial,16.8
5,C1-C2-C4-C5 -175°; C2-C4-C5-O6 -69°; C4-C5-C7-N8 -141°; C5-C7-N8-C9 -84°; C2 on C4 equatorial; C5 on C4 axial; C20 on C19 equatorial; C22 on C23 equatorial; C7 on N8 equatorial; C14 on C13 equatorial,17.2